Calculated bond strengths of O=CCCCC(F)F (isolated molecules, 298.15 K, ±1.9 kJ/mol)

bond	radicals formed	bond dissociation enthalpy (kJ/mol)
C-C	[CH2]C=O + [CH2]CC(F)F	347.1
C-C	formyl radical, [CH]=O + [CH2]CCC(F)F	350.9
C-H	O=[C]CCCC(F)F + hydrogen atom, [H]	375.3
C-H	O=C[CH]CCC(F)F + hydrogen atom, [H]	382.3
C-C	[CH2]CC=O + [CH2]C(F)F	384.5
C-C	[CH2]CCC=O + F[CH]F	402.1
C-H	O=CC[CH]CC(F)F + hydrogen atom, [H]	416.8
C-H	O=CCC[CH]C(F)F + hydrogen atom, [H]	422.9
C-H	O=CCCC[C](F)F + hydrogen atom, [H]	424.4
C-F	O=CCCC[CH]F + fluorine atom, [F]	507.3